## Calculated isomers of C9H15NO3S (gas phase, 298.15 K, ±1 kJ/mol)

{"isomer": "C[S@@](=O)[C@H]1C(=O)NC(=O)[C@@H]1C(C)(C)C", "delta_h_relative_to_the_lowest_isomer_listed_kj_per_mol": 0.0}
{"isomer": "C[S@@](=O)[C@@H]1C(=O)NC(=O)[C@H]1C(C)(C)C", "delta_h_relative_to_the_lowest_isomer_listed_kj_per_mol": 2.4}
{"isomer": "C[S@@](=O)[C@@H]1C(=O)NC(=O)[C@@H]1C(C)(C)C", "delta_h_relative_to_the_lowest_isomer_listed_kj_per_mol": 21.0}
{"isomer": "C[S@@](=O)[C@H]1C(=O)NC(=O)[C@H]1C(C)(C)C", "delta_h_relative_to_the_lowest_isomer_listed_kj_per_mol": 30.6}